## Computed isomers (gas phase, 298.15 K)

### C13H17O2P (±3 kJ/mol)

{"isomer": "Cc1ccc([C@@H]2COC(=O)[C@H]2P(C)C)cc1", "delta_h_relative_to_the_lowest_isomer_listed_kj_per_mol": 0}
{"isomer": "Cc1ccc([C@@H]2C(=O)OC[C@H]2P(C)C)cc1", "delta_h_relative_to_the_lowest_isomer_listed_kj_per_mol": 4}
{"isomer": "CP(C)[C@@H]1C(=O)OC[C@H]1Cc1ccccc1", "delta_h_relative_to_the_lowest_isomer_listed_kj_per_mol": 3}
{"isomer": "C=C[C@@H](OC(=O)Cc1ccccc1)P(C)C", "delta_h_relative_to_the_lowest_isomer_listed_kj_per_mol": 78}

### C3H6F3NO (±1.5 kJ/mol)

{"isomer": "N[C@@H](O)CC(F)(F)F", "delta_h_relative_to_the_lowest_isomer_listed_kj_per_mol": 7}
{"isomer": "NCOCC(F)(F)F", "delta_h_relative_to_the_lowest_isomer_listed_kj_per_mol": 67}
{"isomer": "C[C@@](N)(O)C(F)(F)F", "delta_h_relative_to_the_lowest_isomer_listed_kj_per_mol": 0}
{"isomer": "OCNCC(F)(F)F", "delta_h_relative_to_the_lowest_isomer_listed_kj_per_mol": 50}
{"isomer": "NCCOC(F)(F)F", "delta_h_relative_to_the_lowest_isomer_listed_kj_per_mol": 38}
{"isomer": "N[C@@H](CO)C(F)(F)F", "delta_h_relative_to_the_lowest_isomer_listed_kj_per_mol": 29}

### C11H11FN2 (±1 kJ/mol)

{"isomer": "CN(/C=C\\c1ccc(F)cc1)CC#N", "delta_h_relative_to_the_lowest_isomer_listed_kj_per_mol": 12}
{"isomer": "CN(/C=C/c1ccc(F)cc1)CC#N", "delta_h_relative_to_the_lowest_isomer_listed_kj_per_mol": 0}

### C12H16FNO (±3 kJ/mol)

{"isomer": "O=C(Cc1cc[nH]c1F)C1CCCCC1", "delta_h_relative_to_the_lowest_isomer_listed_kj_per_mol": 43}
{"isomer": "COCCN(C)/C=C/c1ccc(F)cc1", "delta_h_relative_to_the_lowest_isomer_listed_kj_per_mol": 157}
{"isomer": "CCCC(=O)N(C)Cc1ccc(F)cc1", "delta_h_relative_to_the_lowest_isomer_listed_kj_per_mol": 0}